# Acidities, calculated (gas phase, 298.15 K, ±0.02 eV)

## NC(=O)C1CCCC(c2ccccc2)O1

{"ion_formed": "[NH-]C(=O)C1CCCC(c2ccccc2)O1", "atom": "N", "deprotonation_enthalpy_ev": 15.521}
{"ion_formed": "NC(=O)[C-]1CCCC(c2ccccc2)O1", "atom": "C", "deprotonation_enthalpy_ev": 16.220}

## NC1CCCC(C(=O)O)O1

{"ion_formed": "NC1CCCC(C(=O)[O-])O1", "atom": "O", "deprotonation_enthalpy_ev": 14.911}
{"ion_formed": "NC1CCC[C-](C(=O)O)O1", "atom": "C", "deprotonation_enthalpy_ev": 16.002}